## Computed geometry of CC(=O)COC(=O)[C@@H](C)N, C6H11NO3 (gas phase, Å, at the energy minimum)

Rotational constants (GHz): 2.850, 0.757, 0.712

21
CC(=O)COC(=O)[C@@H](C)N
C 0.091 -3.488 0.203
C 0.092 -2.020 0.525
O 1.054 -1.436 0.960
C -1.221 -1.299 0.260
O -1.095 0.100 0.430
C -0.370 0.708 -0.534
O 0.011 0.143 -1.526
C -0.095 2.158 -0.183
C 1.019 2.194 0.858
N 0.271 2.967 -1.328
H 0.940 -3.970 0.676
H 0.167 -3.603 -0.879
H -0.838 -3.962 0.519
H -1.572 -1.543 -0.742
H -1.960 -1.630 0.988
H -1.006 2.566 0.257
H 1.936 1.783 0.435
H 0.758 1.604 1.733
H 1.200 3.226 1.148
H -0.465 2.945 -2.022
H 1.083 2.558 -1.775